Conformers, calculated (isolated molecules, atoms numbered as in the SMILES, hydrogens last, from a machine-learned potential, ±0.1 kcal/mol)

**N#Cc1ccc([C@@H]2C[N@@]2[C@H]2CO2)cc1**

conformer  shape                                  ΔE (kcal/mol)
1          C5-C6-C7-C8 -128°; C8-N9-C10-C11 -52°  0.00
2          C5-C6-C7-C8 53°; C8-N9-C10-C11 -171°   2.89
3          C5-C6-C7-C8 52°; C8-N9-C10-C11 61°     4.46

**N#Cc1ccc([C@@H]2C[N@]2[C@H]2CO2)cc1**

conformer  shape                                 ΔE (kcal/mol)
1          C5-C6-C7-C8 138°; C8-N9-C10-C11 129°  0.00
2          C5-C6-C7-C8 142°; C8-N9-C10-C11 129°  0.03

**N#Cc1ccc(N2C[C@@H]2S)cc1**

conformer  shape                                  ΔE (kcal/mol)
1          C5-C6-N7-C8 -41°; C8-C9-S10-H18 -153°  0.00
2          C5-C6-N7-C8 54°; C8-C9-S10-H18 95°     0.42
3          C5-C6-N7-C8 -131°; C8-C9-S10-H18 -37°  0.48
4          C5-C6-N7-C8 -44°; C8-C9-S10-H18 -26°   1.03
5          C5-C6-N7-C8 140°; C8-C9-S10-H18 89°    1.54

**N#Cc1ccc(N2C[C@@H]2c2ccc(F)cc2)cc1**

conformer  shape                                  ΔE (kcal/mol)
1          C5-C6-N7-C8 -129°; C8-C9-C10-C11 -54°  0.00
2          C5-C6-N7-C8 -48°; C8-C9-C10-C11 161°   1.60